Conformers (calculated, isolated molecules, atoms numbered as in the SMILES, hydrogens last, ±0.1 kcal/mol)

COC(=O)c1cc(C#N)nc(C(F)(F)F)n1:

| conformer | shape | relative energy (kcal/mol) |
| --- | --- | --- |
| 1 | C1-O2-C3-O4 0°; O2-C3-C5-C6 -179°; N10-C11-C12-F13 97° | 0.00 |
| 2 | C1-O2-C3-O4 0°; O2-C3-C5-C6 -3°; N10-C11-C12-F13 -128° | 1.32 |
| 3 | C1-O2-C3-O4 0°; O2-C3-C5-C6 2°; N10-C11-C12-F13 -48° | 2.45 |

COC(=O)c1cc(C(C)C)nc(Br)n1:

| conformer | shape | relative energy (kcal/mol) |
| --- | --- | --- |
| 1 | C1-O2-C3-O4 0°; O2-C3-C5-C6 -180°; C6-C7-C8-C9 -118° | 0.00 |
| 2 | C1-O2-C3-O4 0°; O2-C3-C5-C6 -180°; C6-C7-C8-C9 62° | 0.75 |
| 3 | C1-O2-C3-O4 0°; O2-C3-C5-C6 0°; C6-C7-C8-C9 -118° | 1.43 |
| 4 | C1-O2-C3-O4 0°; O2-C3-C5-C6 0°; C6-C7-C8-C9 62° | 2.22 |
| 5 | C1-O2-C3-O4 168°; O2-C3-C5-C6 145°; C6-C7-C8-C9 118° | 7.28 |